# Tautomers (calculated, gas phase, 298.15 K, from a machine-learned potential, ±0.9 kcal/mol)

tautomer A	tautomer B	ΔH (A to B) (kcal/mol)	ΔG (A to B) (kcal/mol)	B at equilibrium (%)
CC(O)=C1C=NC(=NC(O)=C2CCCN2)N1[Si](C)(C)C	CC(=O)c1cnc(NC(=O)C2CCCN2)n1[Si](C)(C)C	-36.6	-36.3	>99
C=C(O)C1C=NC(=NC(O)=C2CCCN2)N1[Si](C)(C)C	CC(=O)c1cnc(NC(=O)C2CCCN2)n1[Si](C)(C)C	-43.4	-43.2	>99
C=C(O)c1cnc(N=C(O)C2CCCN2)n1[Si](C)(C)C	CC(=O)c1cnc(NC(=O)C2CCCN2)n1[Si](C)(C)C	-19.2	-19.9	>99
C=C(O)c1c[nH]c(=NC(=O)C2CCCN2)n1[Si](C)(C)C	CC(=O)c1cnc(NC(=O)C2CCCN2)n1[Si](C)(C)C	-17.5	-18.0	>99